## Calculated reaction enthalpies from bond strengths (gas phase, 298.15 K, bond dissociation enthalpies in kJ/mol, ±2 kJ/mol)

CC(=O)CCBr + N → NCCBr + CC=O
Broken: C-C in CC(=O)CCBr 339.8, N-H in N 448.6
Formed: C-N in NCCBr 352.9, C-H in CC=O 372.9
ΔH = 788.4 - 725.8 = 62.6 kJ/mol

CC(=O)CCC=O + Cl → CCl + O=CCCC=O
Broken: C-C in CC(=O)CCC=O 360.0, Cl-H in Cl 431.1
Formed: C-Cl in CCl 349.7, C-H in O=CCCC=O 377.4
ΔH = 791.1 - 727.1 = 64.0 kJ/mol

CC(=O)CCCBr + Cl → CC(=O)Cl + CCCBr
Broken: C-C in CC(=O)CCCBr 355.6, Cl-H in Cl 431.1
Formed: C-Cl in CC(=O)Cl 352.4, C-H in CCCBr 425.9
ΔH = 786.7 - 778.3 = 8.4 kJ/mol

CC(=O)CCCC#N + O → CC(=O)O + CCCC#N
Broken: C-C in CC(=O)CCCC#N 356.5, O-H in O 496.4
Formed: C-O in CC(=O)O 457.5, C-H in CCCC#N 426.5
ΔH = 852.9 - 884.0 = -31.1 kJ/mol

CC(=O)CCCC(N)=O + C → CC + NC(=O)CCCC=O
Broken: C-C in CC(=O)CCCC(N)=O 355.8, C-H in C 438.0
Formed: C-C in CC 376.5, C-H in NC(=O)CCCC=O 372.6
ΔH = 793.8 - 749.1 = 44.7 kJ/mol

CC(=O)CCCC1CC1 + [H][H] → C1CC1 + CCCC(C)=O
Broken: C-C in CC(=O)CCCC1CC1 412.4, H-H in [H][H] 435.4
Formed: C-H in C1CC1 454.7, C-H in CCCC(C)=O 424.4
ΔH = 847.8 - 879.1 = -31.3 kJ/mol

CC(=O)CCCCCl + Cl → CC(=O)C(Cl)CCCCl + [H][H]
Broken: C-H in CC(=O)CCCCCl 383.9, Cl-H in Cl 431.1
Formed: C-Cl in CC(=O)C(Cl)CCCCl 313.6, H-H in [H][H] 435.4
ΔH = 815.0 - 749.0 = 66.0 kJ/mol

CC(=O)CCCCO + OO → CC(=O)CCCCOO + O
Broken: O-H in CC(=O)CCCCO 445.3, O-O in OO 209.5
Formed: O-O in CC(=O)CCCCOO 188.1, H-O in O 496.4
ΔH = 654.8 - 684.5 = -29.7 kJ/mol